## Calculated reaction thermochemistry (isolated molecules, 298.15 K, from a machine-learned potential, ±0.7 kcal/mol)

reaction: type | heat of reaction (kcal/mol) | Gibbs energy of reaction (kcal/mol)
O=C(Nc1cc[nH]c1)n1ccnc1 + chlorine, ClCl -> O=C(Nc1cc[nH]c1)n1cnc(Cl)c1 + hydrogen chloride, Cl: chlorination of the aromatic ring | -27.6 | -27.0
C#Cc1cccc(C=CCC2CC2)c1 + methane, C -> C#Cc1cccc(C=CC)c1 + methylcyclopropane, CC1CC1: exchange of groups with methane | 2.8 | 0.4
C#CCC(C)OC(=O)CB(O)O + methane, C -> C#CCC(C)OC(C)=O + CB(O)O: exchange of groups with methane | 5.9 | 1.9
C=CN1CCC(N)C1N + bromine, BrBr -> NC1CCN(C(Br)CBr)C1N: addition of bromine to the C=C bond | -29.7 | -18.2
O=CCNC(=O)CC(=O)O + methane, C -> CCC(=O)NCC=O + formic acid, O=CO: exchange of groups with methane | 8.4 | 6.2